Isomers of C7H12O4, calculated (gas phase, 298.15 K, from a machine-learned potential, ±0.2 kcal/mol)

{"isomer": "COC(=O)[C@@H]1C[C@@H](CO)CO1", "delta_h_relative_to_the_lowest_isomer_listed_kcal_per_mol": 0.0}
{"isomer": "COC(=O)[C@@H]1C[C@H](CO)CO1", "delta_h_relative_to_the_lowest_isomer_listed_kcal_per_mol": 1.0}